Conformers (calculated, isolated molecules, atoms numbered as in the SMILES, hydrogens last, ±0.4 kJ/mol)

CP(C)[C@H]1CCC[C@H]2CCCC[C@H]2O1:

conformer: shape, relative energy (kJ/mol)
1: C1-P2-C4-C5 -78°; C7 on C8 equatorial; O14 on C13 axial, 0.00
2: C1-P2-C4-C5 -73°; C7 on C8 axial; O14 on C13 equatorial, 1.97
3: C1-P2-C4-C5 170°; C7 on C8 equatorial; O14 on C13 axial, 4.48
4: C1-P2-C4-C5 175°; C7 on C8 axial; O14 on C13 equatorial, 6.24
5: C1-P2-C4-C5 42°; C7 on C8 equatorial; O14 on C13 axial, 10.95

CP(C)[C@H]1CCC[C@@H]2CCCC[C@H]2O1:

1: C1-P2-C4-C5 -78°; C7 on C8 equatorial; O14 on C13 equatorial, 0.00
2: C1-P2-C4-C5 170°; C7 on C8 equatorial; O14 on C13 equatorial, 4.41
3: C1-P2-C4-C5 45°; C7 on C8 equatorial; O14 on C13 equatorial, 11.02
4: C1-P2-C4-C5 -179°, 20.15
5: C1-P2-C4-C5 -75°, 21.39